**Conformers, calculated (gas phase, atoms numbered as in the SMILES, hydrogens last, machine-learned potential, ±0.4 kJ/mol)**

C1CC[C@@H]2S[C@@H](NC[C@]34CCCC[C@@H]3CCSC4)C[C@H]2C1

conformer: shape | ΔE (kJ/mol)
1: S5-C6-N7-C8 -63°; C6-N7-C8-C9 -171°; N7-C8-C9-C10 -54°; S5 on C4 equatorial; C19 on C20 equatorial; C8 on C9 axial; C18 on C9 equatorial; C15 on C14 equatorial; C8 on C9 axial; C10 on C9 equatorial; C13 on C14 equatorial | 0.00
2: S5-C6-N7-C8 -168°; C6-N7-C8-C9 -171°; N7-C8-C9-C10 -55°; S5 on C4 equatorial; C19 on C20 equatorial; C8 on C9 axial; C18 on C9 equatorial; C15 on C14 equatorial; C8 on C9 axial; C10 on C9 equatorial; C13 on C14 equatorial | 12.69
3: S5-C6-N7-C8 75°; C6-N7-C8-C9 -143°; N7-C8-C9-C10 -45°; S5 on C4 equatorial; C19 on C20 equatorial; C8 on C9 axial; C18 on C9 equatorial; C15 on C14 equatorial; C8 on C9 axial; C10 on C9 equatorial; C13 on C14 equatorial | 18.43
4: S5-C6-N7-C8 -63°; C6-N7-C8-C9 -179°; N7-C8-C9-C10 64°; S5 on C4 equatorial; C19 on C20 equatorial; C8 on C9 axial; C18 on C9 equatorial; C15 on C14 equatorial; C8 on C9 axial; C10 on C9 equatorial; C13 on C14 equatorial | 19.77
5: S5-C6-N7-C8 -63°; C6-N7-C8-C9 -119°; N7-C8-C9-C10 66°; S5 on C4 equatorial; C19 on C20 equatorial; C8 on C9 axial; C18 on C9 equatorial; C15 on C14 equatorial; C8 on C9 axial; C10 on C9 equatorial; C13 on C14 equatorial | 24.84

C1CC[C@@H]2S[C@@H]3CCC[C@@H]3[C@H]2COC1

1: differs in other angles | 0.00
2: differs in other angles | 3.96
3: differs in other angles | 7.90
4: differs in other angles | 12.31
5: differs in other angles | 19.74

C1CC[C@@H]2S[C@@H]3CCC[C@H]3[C@H]2COC1

1: differs in other angles | 0.00
2: differs in other angles | 3.72
3: differs in other angles | 6.55

C1CC[C@@H]2S[C@H]3CCC[C@@H]3[C@@H]2COC1

1: differs in other angles | 0.00
2: differs in other angles | 3.00
3: differs in other angles | 9.82
4: differs in other angles | 20.75

C1CC[C@@H]2S[C@@H]3CCC[C@@H]3CC[C@H]2C1

1: S5 on C4 equatorial; C12 on C13 equatorial | 0.00
2: S5 on C4 equatorial; C12 on C13 equatorial | 3.85
3: S5 on C4 equatorial; C12 on C13 equatorial | 12.44

C1CC[C@@H]2S[C@@H]3CCC[C@H]3CC[C@@H]2C1

1: S5 on C4 axial; C12 on C13 equatorial | 0.00
2: differs in other angles | 17.46
3: differs in other angles | 23.98
4: S5 on C4 equatorial; C12 on C13 axial | 32.52